Calculated conformers (gas phase, atoms numbered as in the SMILES, hydrogens last, machine-learned potential, ±0.1 kcal/mol)

CS[C@H]1C=CCC[C@@H]1Cl:

| conformer | shape | relative energy (kcal/mol) |
| --- | --- | --- |
| 1 | C1-S2-C3-C4 158° | 0.00 |
| 2 | C1-S2-C3-C4 -49° | 1.17 |
| 3 | C1-S2-C3-C4 -61° | 1.64 |
| 4 | C1-S2-C3-C4 147° | 1.99 |
| 5 | C1-S2-C3-C4 58° | 2.01 |

N[C@H](CCO)N(C(=O)c1nc[nH]n1)c1noc2ccccc12:

| conformer | shape | relative energy (kcal/mol) |
| --- | --- | --- |
| 1 | H23-N1-C2-C3 -174°; N1-C2-C3-C4 178°; C2-C3-C4-O5 -62°; C3-C4-O5-H30 84°; N1-C2-N6-C7 62°; hydrogen bond N1-H···O8 2.27 Å; hydrogen bond O5-H···N15 2.05 Å | 0.00 |
| 2 | H23-N1-C2-C3 -178°; N1-C2-C3-C4 175°; C2-C3-C4-O5 -61°; C3-C4-O5-H30 80°; N1-C2-N6-C7 -140°; hydrogen bond O5-H···O8 1.96 Å | 1.03 |
| 3 | H23-N1-C2-C3 -171°; N1-C2-C3-C4 64°; C2-C3-C4-O5 -70°; C3-C4-O5-H30 47°; N1-C2-N6-C7 61°; hydrogen bond N1-H···O8 2.19 Å; hydrogen bond O5-H···N1 2.03 Å | 1.39 |
| 4 | H23-N1-C2-C3 31°; N1-C2-C3-C4 178°; C2-C3-C4-O5 -61°; C3-C4-O5-H30 80°; N1-C2-N6-C7 -140°; hydrogen bond O5-H···O8 1.97 Å | 1.43 |
| 5 | H23-N1-C2-C3 -172°; N1-C2-C3-C4 69°; C2-C3-C4-O5 178°; C3-C4-O5-H30 69°; N1-C2-N6-C7 -96° | 4.08 |

CN(C)C[C@H](CO)CC=O:

| conformer | shape | relative energy (kcal/mol) |
| --- | --- | --- |
| 1 | C1-N2-C4-C5 -164°; N2-C4-C5-C6 163°; C4-C5-C6-O7 -55°; C5-C6-O7-H22 -35°; C4-C5-C8-C9 38°; hydrogen bond O7-H···O10 1.88 Å | 0.00 |
| 2 | C1-N2-C4-C5 -157°; N2-C4-C5-C6 52°; C4-C5-C6-O7 -70°; C5-C6-O7-H22 56°; C4-C5-C8-C9 -154°; hydrogen bond O7-H···N2 1.99 Å | 0.31 |
| 3 | C1-N2-C4-C5 166°; N2-C4-C5-C6 -61°; C4-C5-C6-O7 65°; C5-C6-O7-H22 -46°; C4-C5-C8-C9 -78°; hydrogen bond O7-H···N2 1.95 Å | 0.70 |
| 4 | C1-N2-C4-C5 -137°; N2-C4-C5-C6 60°; C4-C5-C6-O7 -70°; C5-C6-O7-H22 41°; C4-C5-C8-C9 -65°; hydrogen bond O7-H···N2 1.95 Å | 0.70 |
| 5 | C1-N2-C4-C5 -169°; N2-C4-C5-C6 -179°; C4-C5-C6-O7 -63°; C5-C6-O7-H22 -176°; C4-C5-C8-C9 -165° | 0.79 |

NCc1cc(Cc2ccccc2)ccn1:

| conformer | shape | relative energy (kcal/mol) |
| --- | --- | --- |
| 1 | H16-N1-C2-C3 62°; N1-C2-C3-C4 -130°; C4-C5-C6-C7 -54°; C5-C6-C7-C8 115° | 0.00 |
| 2 | H16-N1-C2-C3 53°; N1-C2-C3-C4 126°; C4-C5-C6-C7 -69°; C5-C6-C7-C8 -68° | 0.04 |
| 3 | H16-N1-C2-C3 64°; N1-C2-C3-C4 -138°; C4-C5-C6-C7 -125°; C5-C6-C7-C8 -120° | 0.06 |
| 4 | H16-N1-C2-C3 62°; N1-C2-C3-C4 -122°; C4-C5-C6-C7 113°; C5-C6-C7-C8 118° | 0.12 |
| 5 | H16-N1-C2-C3 62°; N1-C2-C3-C4 -129°; C4-C5-C6-C7 -98°; C5-C6-C7-C8 -100° | 0.29 |

C=CC[C@H]1COC(=O)[C@H]1Cc1ccccc1:

| conformer | shape | relative energy (kcal/mol) |
| --- | --- | --- |
| 1 | C1-C2-C3-C4 -117°; C2-C3-C4-C5 68°; C7-C9-C10-C11 -177°; C9-C10-C11-C12 -121° | 0.00 |
| 2 | C1-C2-C3-C4 117°; C2-C3-C4-C5 -52°; C7-C9-C10-C11 -175°; C9-C10-C11-C12 -122° | 1.13 |
| 3 | C1-C2-C3-C4 125°; C2-C3-C4-C5 176°; C7-C9-C10-C11 58°; C9-C10-C11-C12 -69° | 1.23 |
| 4 | C1-C2-C3-C4 -116°; C2-C3-C4-C5 64°; C7-C9-C10-C11 58°; C9-C10-C11-C12 113° | 1.26 |
| 5 | C1-C2-C3-C4 -116°; C2-C3-C4-C5 70°; C7-C9-C10-C11 -91°; C9-C10-C11-C12 77° | 1.63 |

C=CC[C@H]1COC(=O)[C@@H]1Cc1ccccc1:

| conformer | shape | relative energy (kcal/mol) |
| --- | --- | --- |
| 1 | C1-C2-C3-C4 -118°; C2-C3-C4-C5 63°; C7-C9-C10-C11 -72°; C9-C10-C11-C12 -98° | 0.00 |
| 2 | C1-C2-C3-C4 116°; C2-C3-C4-C5 178°; C7-C9-C10-C11 -65°; C9-C10-C11-C12 -98° | 0.33 |
| 3 | C1-C2-C3-C4 -116°; C2-C3-C4-C5 62°; C7-C9-C10-C11 177°; C9-C10-C11-C12 -72° | 0.35 |
| 4 | C1-C2-C3-C4 10°; C2-C3-C4-C5 69°; C7-C9-C10-C11 -71°; C9-C10-C11-C12 -96° | 0.75 |
| 5 | C1-C2-C3-C4 -112°; C2-C3-C4-C5 -64°; C7-C9-C10-C11 -72°; C9-C10-C11-C12 -99° | 0.83 |